Enthalpies of homolysis (computed, isolated molecules, 298.15 K, from a machine-learned potential, ±2 kJ/mol)

CC1OC1CN

bond	radicals formed	enthalpy of homolysis (kJ/mol)
C-H	CC1O[C]1CN + hydrogen atom ([H])	430.9
C-H	C[C]1OC1CN + hydrogen atom ([H])	427.4
N-H	CC1OC1C[NH] + hydrogen atom ([H])	420.5
C-H	[CH2]C1OC1CN + hydrogen atom ([H])	415.8
C-C	methyl radical ([CH3]) + NCC1[CH]O1	404.2
C-C	CC1[CH]O1 + [CH2]N	373.2
C-H	CC1OC1[CH]N + hydrogen atom ([H])	371.3
C-N	[CH2]C1OC1C + amino radical ([NH2])	350.3

Cc1cccc(N[N+](=O)[O-])c1

bond	radicals formed	enthalpy of homolysis (kJ/mol)
C-H	Cc1[c]c(N[N+](=O)[O-])ccc1 + hydrogen atom ([H])	476.5
C-H	Cc1cc[c]c(N[N+](=O)[O-])c1 + hydrogen atom ([H])	476.5
C-H	Cc1[c]ccc(N[N+](=O)[O-])c1 + hydrogen atom ([H])	473.9
C-H	Cc1c[c]cc(N[N+](=O)[O-])c1 + hydrogen atom ([H])	473.0
C-C	methyl radical ([CH3]) + O=[N+]([O-])Nc1c[c]ccc1	435.2
C-N	Cc1c[c]ccc1 + [NH][N+](=O)[O-]	429.4
C-H	[CH2]c1cccc(N[N+](=O)[O-])c1 + hydrogen atom ([H])	377.0
N-H	Cc1cccc([N][N+](=O)[O-])c1 + hydrogen atom ([H])	365.7
N-N	Cc1cccc([NH])c1 + O=[N+][O-]	145.4

CC(=O)NCC(=O)CN

bond	radicals formed	enthalpy of homolysis (kJ/mol)
N-H	CC(=O)[N]CC(=O)CN + hydrogen atom ([H])	456.6
N-H	CC(=O)NCC(=O)C[NH] + hydrogen atom ([H])	421.6
C-H	[CH2]C(=O)NCC(=O)CN + hydrogen atom ([H])	412.1
C-N	acetyl radical (C[C]=O) + [NH]CC(=O)CN	407.6
C-N	CC([NH])=O + [CH2]C(=O)CN	380.5
C-C	methyl radical ([CH3]) + NCC(=O)CN[C]=O	373.2
C-H	CC(=O)N[CH]C(=O)CN + hydrogen atom ([H])	340.8
C-N	[CH2]C(=O)CNC(C)=O + amino radical ([NH2])	334.9
C-C	CC(=O)NC[C]=O + [CH2]N	332.8
C-C	[CH2]NC(C)=O + NC[C]=O	326.7
C-H	CC(=O)NCC(=O)[CH]N + hydrogen atom ([H])	316.9

N#CC1=CCCS1(=O)=O

bond	radicals formed	enthalpy of homolysis (kJ/mol)
C-C	[C]#N + O=S1(=O)[C]=CCC1	556.4
C-H	N#CC1=[C]CCS1(=O)=O + hydrogen atom ([H])	473.4
C-H	N#CC1=CC[CH]S1(=O)=O + hydrogen atom ([H])	416.5
C-H	N#CC1=C[CH]CS1(=O)=O + hydrogen atom ([H])	347.4